Heats of reaction, calculated (gas phase, 298.15 K, machine-learned potential, ±0.6 kcal/mol)

reaction: type; ΔH (kcal/mol)
CSCC(O)CC(N)=O + O (water) -> CSCC(O)CC(=O)O + N (ammonia): hydrolysis of the C(=O)-N bond; 1.9
CSCC(O)CC(N)=O + OO (hydrogen peroxide) -> CS(=O)CC(O)CC(N)=O + O (water): oxidation of the sulfur atom with hydrogen peroxide; -55.5
CSCC(O)CC(N)=O -> CSC=CCC(N)=O + O (water): loss of water; 12.7
CSCC(O)CC(N)=O + C (methane) -> CCSC + NC(=O)CCO: exchange of groups with methane; 7.7
CSCC(O)CC(N)=O -> CSCC=CC(N)=O + O (water): loss of water; 12.6
CSCC(O)CC(N)=O + C (methane) -> CCC(N)=O + CSCCO: exchange of groups with methane; 8.7
CSCC(O)CC(N)=O + ClCl (chlorine) -> CSCC(O)(Cl)CC(N)=O + Cl (hydrogen chloride): chlorination of a saturated carbon; -34.7
CSCC(O)CC(N)=O -> CSCC(=O)CC(N)=O + [H][H] (hydrogen): loss of hydrogen from the alcohol; 16.8